# Calculated geometry (isolated molecules, Å, at the energy minimum)

22
C7H11N3O
C -1.4666 0.7024 0.0864
C 2.0643 -0.5377 -0.7895
H -3.5561 0.6509 -0.1693
H 0.1659 -1.0953 -1.6667
O -0.2503 2.2086 1.0710
C 0.5626 1.2676 0.5876
H 3.6668 0.3086 0.3870
H 2.6482 -1.4325 -1.0024
H -3.5562 -1.8256 -0.2521
C -0.1190 0.2768 -0.0426
N -2.7593 -1.3363 0.1328
H 0.4302 -1.7894 -0.0843
H 2.2156 1.8934 1.5367
H -2.6367 -0.0595 -1.4981
H 2.2149 0.1602 -1.6147
C 0.5734 -0.8849 -0.6773
N 1.9223 1.3908 0.7140
H 2.4519 -0.5691 1.3300
N -1.5785 1.8315 0.7447
H -2.8987 -1.2937 1.1342
C -2.6963 0.0216 -0.4116
C 2.6015 0.1114 0.4841
SMILES: NCc1noc2c1CCCN2

29
C10H10N6O2S
C -3.9146 0.7362 3.2206
C 2.1941 0.0289 -1.7907
C 0.9164 -0.6401 0.4160
C -1.4819 0.4572 -1.1303
N 1.9169 -1.4353 0.8472
H 3.5442 -2.2007 -2.2421
C 1.0312 -0.1129 -0.9708
N 1.9907 0.5566 -2.9849
H 4.2519 0.1435 -2.1820
N -3.3293 0.2090 1.0009
C 3.6094 -0.3230 -1.4349
H 1.7990 -1.8395 1.7591
O -0.0493 -0.3513 1.1156
C -0.0802 0.3663 -1.6325
C -2.4626 1.2186 1.1360
C -4.0738 -0.0265 2.0687
H -2.1604 0.7436 -1.9374
H 3.8527 0.0965 -0.4583
S 0.3973 0.9156 -3.1612
H -4.4936 0.5559 4.1146
N -2.3029 1.9942 2.2074
H 4.7393 -2.0090 -1.1579
H 2.5851 -1.8313 0.1910
C -1.5783 1.5282 -0.0488
N 3.7718 -1.7820 -1.3490
H -4.7994 -0.8271 2.0120
H -1.8123 -0.4989 -0.7368
N -3.0423 1.7385 3.2797
O -1.0190 2.5890 -0.1512
SMILES: NCc1nsc(CC(=O)c2nccnn2)c1C(N)=O

33
C12H12ClN5OS2
H 3.0913 -1.0551 -0.5189
C -0.9426 -2.2230 -2.4942
H 2.6137 1.3501 -0.5766
N -1.4661 -0.7240 0.9615
N -2.3283 -0.6631 -3.4376
C 1.2282 1.5417 1.4816
H -1.9568 -0.9998 0.1185
H -1.7552 1.2868 -3.3275
C 2.3140 -0.7039 -1.1978
S 0.7031 1.4151 -1.9270
C 0.0034 -1.2883 -2.0551
O 1.9983 2.4779 1.3713
N -2.0614 -1.9432 -3.1464
C -1.0980 1.0604 2.5657
H -2.9093 0.7684 1.5322
C 1.8024 0.6347 -0.6868
H -1.7609 -1.3590 1.6935
H -0.7819 -3.2774 -2.3003
H 2.7669 -0.5458 -2.1762
N -1.7597 1.0881 3.7076
C 0.2817 1.4291 2.6285
H 0.3856 -0.1475 0.6908
C -1.8448 0.6494 1.3300
H 0.8880 -2.0281 -0.2780
H -1.5739 1.3044 0.5003
C -0.2840 0.0338 -2.3543
Cl 2.1079 2.2391 4.5443
H 1.5975 -2.6571 -1.7440
C 1.2096 -1.7474 -1.2851
S -0.7593 1.5523 4.9257
N 1.1605 0.5103 0.5920
C 0.6057 1.7463 3.9245
C -1.4752 0.2749 -3.0623
SMILES: NCc1nsc(Cl)c1C(=O)N[C@H]1CCc2cnncc2S1

16
C4H7N3OS
H -0.1005 1.3366 1.2006
H 0.8874 2.1138 -0.6968
C 1.0229 -0.0037 -0.7634
C 1.3176 1.3116 -0.0880
N 1.7353 -0.3531 -1.8205
S 1.1646 -1.7807 -2.3496
C -0.9694 -0.9159 0.7054
O 0.8687 1.3793 1.2415
H -2.3506 0.3754 1.4879
H 2.3959 1.4522 -0.0815
N -0.0115 -2.0008 -1.2511
C 0.0100 -0.9621 -0.4301
H -0.4265 -0.9962 1.6468
N -1.6917 0.3635 0.7201
H -2.2326 0.4658 -0.1292
H -1.6197 -1.7856 0.6081
SMILES: NCc1nsnc1CO